# Calculated heats of reaction (isolated molecules, 298.15 K, from a machine-learned potential, ±3 kJ/mol)

reaction	type	ΔH (kJ/mol)	ΔG (kJ/mol)
CCCC(=O)c1cccc(CC)c1 + [H][H] → CCCC(O)c1cccc(CC)c1	hydrogenation of the C=O bond	-51	-15
CCCC(=O)c1cccc(CC)c1 + ClCl → CCc1cccc(C(=O)CCCCl)c1 + Cl	chlorination of a saturated carbon	-124	-119
CCCC(=O)c1cccc(CN)c1 + O → CCCC(O)(O)c1cccc(CN)c1	hydration of the carbonyl group	-11	38
CCCC(=O)c1cccc(CN)c1 + O[N+](=O)[O-] → CCCC(=O)c1cccc(CN)c1[N+](=O)[O-] + O	nitration of the aromatic ring with nitric acid	-98	-89
CCCC(=O)c1cccc(N)c1 + O → CCCC(O)(O)c1cccc(N)c1	hydration of the carbonyl group	-12	37
CCCC(=O)c1cccc(N)c1 + CN → CCCC(=NC)c1cccc(N)c1 + O	imine formation with methylamine	4	11
CCCC(=O)c1cccc(NC(C)=O)c1 + ClCl → CCCC(=O)c1cccc(NC(=O)CCl)c1 + Cl	chlorination of a saturated carbon	-111	-105
CCCC(=O)c1cccc(NC(C)=O)c1 + O → CC(=O)O + CCCC(=O)c1cccc(N)c1	hydrolysis of the C(=O)-N bond	6	0
CCCC(=O)c1cccc(O)c1 + ClCl → CCCC(=O)c1cccc(O)c1Cl + Cl	chlorination of the aromatic ring	-107	-103
CCCC(=O)c1cccc(O)c1 + [H][H] → CCCC(O)c1cccc(O)c1	hydrogenation of the C=O bond	-51	-15
CCCC(=O)c1cccc(OC)c1 + O → CCCC(O)(O)c1cccc(OC)c1	hydration of the carbonyl group	-10	39
CCCC(=O)c1cccc(OC)c1 + [H][H] → CCCC(O)c1cccc(OC)c1	hydrogenation of the C=O bond	-51	-14